Tautomers, computed (gas phase, 298.15 K, ±0.018 to 0.04 eV)

tautomer A: tautomer B; ΔH (A to B) (eV); ΔG (A to B) (eV); B at equilibrium (%)
NC=Cc1ccncc1: N=CC=C1C=CNC=C1; 0.660; 0.680; <1
NC=Cc1ccncc1: N=CCc1ccncc1; 0.099; 0.093; 3
Cc1nc(COc2nc(SCNCN)oc2C(N)=O)ns1: C=C1NC(COc2nc(SCNCN)oc2C(=N)O)=NS1; 1.534; 1.573; <1
Cc1nc(COc2nc(SCNCN)oc2C(N)=O)ns1: C=C1N=C(COc2nc(SCNCN)oc2C(=N)O)NS1; 1.906; 1.885; <1
Cc1nc(COc2nc(SCNCN)oc2C(N)=O)ns1: C=C1N=C(COc2nc(SCNCN)oc2C(N)=O)NS1; 0.961; 1.007; <1
O=C(Cc1cccs1)OCc1ccccc1: OC(=Cc1cccs1)OCc1ccccc1; 0.932; 0.909; <1
OCc1ccccc1O: O=C1CC=CC=C1CO; 0.797; 0.751; <1